**Calculated bond dissociation enthalpies (gas phase, 298.15 K, some bonds left out, ±2 kJ/mol)**

COC(CC(=O)O)(OC)S(C)=O:

bond,radicals formed,bond dissociation enthalpy (kJ/mol)
C-O,C[O] + CO[C](CC(=O)O)S(C)=O,363
C-C,CO[C](OC)S(C)=O + [CH2]C(=O)O,350
C-C,[CH2]C(OC)(OC)S(C)=O + O=[C]O,391
C-O,COC(C[C]=O)(OC)S(C)=O + [OH],473
C-S,CO[C](CC(=O)O)OC + C[S]=O,214
C-S,COC(CC(=O)O)(OC)[S]=O + [CH3],244
C-H,[CH2]OC(CC(=O)O)(OC)S(C)=O + [H],417
C-H,COC([CH]C(=O)O)(OC)S(C)=O + [H],405
O-H,COC(CC([O])=O)(OC)S(C)=O + [H],472
C-H,[CH2]S(=O)C(CC(=O)O)(OC)OC + [H],433

CSCOC(=O)OCP(C)C:

bond,radicals formed,bond dissociation enthalpy (kJ/mol)
C-S,[CH3] + CP(C)COC(=O)OC[S],305
C-S,C[S] + [CH2]OC(=O)OCP(C)C,300
C-O,[CH2]SC + CP(C)COC([O])=O,336
C-O,CSC[O] + CP(C)CO[C]=O,410
C-O,CSCO[C]=O + CP(C)C[O],392
C-O,CSCOC([O])=O + [CH2]P(C)C,344
C-P,[CH2]OC(=O)OCSC + C[P]C,300
C-P,C[P]COC(=O)OCSC + [CH3],314
C-H,[CH2]SCOC(=O)OCP(C)C + [H],405
C-H,CS[CH]OC(=O)OCP(C)C + [H],394
C-H,CSCOC(=O)O[CH]P(C)C + [H],396
C-H,[CH2]P(C)COC(=O)OCSC + [H],408

COc1cscc1CO:

bond,radicals formed,bond dissociation enthalpy (kJ/mol)
C-O,[CH3] + [O]c1cscc1CO,250
C-O,C[O] + OCc1[c]csc1,437
C-C,COc1[c]csc1 + [CH2]O,437
C-O,[CH2]c1cscc1OC + [OH],344
C-H,[CH2]Oc1cscc1CO + [H],412
C-H,COc1[c]scc1CO + [H],496
C-H,COc1cs[c]c1CO + [H],493
C-H,COc1cscc1[CH]O + [H],354
O-H,COc1cscc1C[O] + [H],442

COC1CCC(=O)C(OC)C1:

bond,radicals formed,bond dissociation enthalpy (kJ/mol)
C-O,[CH3] + COC1CC([O])CCC1=O,354
C-O,C[O] + COC1C[CH]CCC1=O,363
C-O,COC1C[CH]C(=O)CC1 + C[O],323
C-O,COC1CCC(=O)C([O])C1 + [CH3],348
C-H,[CH2]OC1CCC(=O)C(OC)C1 + [H],400
C-H,CO[C]1CCC(=O)C(OC)C1 + [H],403
C-H,COC1[CH]CC(=O)C(OC)C1 + [H],416
C-H,COC1C[CH]C(=O)C(OC)C1 + [H],385
C-H,CO[C]1CC(OC)CCC1=O + [H],346
C-H,[CH2]OC1CC(OC)CCC1=O + [H],408
C-H,COC1[CH]C(OC)C(=O)CC1 + [H],417

CC(C)(C)CC(C)(C)c1cnnn1C#N:

bond,radicals formed,bond dissociation enthalpy (kJ/mol)
C-C,[CH3] + C[C](C)CC(C)(C)c1cnnn1C#N,345
C-C,C[C](C)C + [CH2]C(C)(C)c1cnnn1C#N,349
C-C,[CH2]C(C)(C)C + C[C](C)c1cnnn1C#N,303
C-C,C[C](CC(C)(C)C)c1cnnn1C#N + [CH3],303
C-C,C[C](C)CC(C)(C)C + N#Cn1[c]cnn1,461
C-N,CC(C)(C)CC(C)(C)C1=CN=N[N]1 + [C]#N,445
C-H,[CH2]C(C)(C)CC(C)(C)c1cnnn1C#N + [H],423
C-H,CC(C)(C)[CH]C(C)(C)c1cnnn1C#N + [H],407
C-H,[CH2]C(C)(CC(C)(C)C)c1cnnn1C#N + [H],425
C-H,CC(C)(C)CC(C)(C)c1[c]nnn1C#N + [H],503

c1cncc(-c2ccco2)c1:

bond,radicals formed,bond dissociation enthalpy (kJ/mol)
C-C,[c]1cccnc1 + [c]1ccco1,533
C-H,[c]1cncc(-c2ccco2)c1 + [H],474
C-H,[c]1ccc(-c2ccco2)cn1 + [H],450
C-H,[c]1ncccc1-c1ccco1 + [H],444
C-H,[c]1ccoc1-c1cccnc1 + [H],501
C-H,[c]1coc(-c2cccnc2)c1 + [H],503
C-H,[c]1ccc(-c2cccnc2)o1 + [H],501
C-H,[c]1ccncc1-c1ccco1 + [H],469

COC(C)=NCCC(C)=O:

bond,radicals formed,bond dissociation enthalpy (kJ/mol)
C-O,[CH3] + CC(=O)CCN=C(C)[O],306
C-O,C[O] + C[C]=NCCC(C)=O,409
C-C,CO[C]=NCCC(C)=O + [CH3],404
C-N,COC(C)=[N] + [CH2]CC(C)=O,341
C-C,[CH2]N=C(C)OC + [CH2]C(C)=O,313
C-C,[CH2]CN=C(C)OC + C[C]=O,360
C-C,COC(C)=NCC[C]=O + [CH3],356
C-H,[CH2]OC(C)=NCCC(C)=O + [H],413
C-H,[CH2]C(=NCCC(C)=O)OC + [H],405
C-H,COC(C)=N[CH]CC(C)=O + [H],371
C-H,COC(C)=NC[CH]C(C)=O + [H],392
C-H,[CH2]C(=O)CCN=C(C)OC + [H],403

C=CCCc1ccccc1:

bond,radicals formed,bond dissociation enthalpy (kJ/mol)
C-C,[CH]=C + [CH2]Cc1ccccc1,422
C-C,[CH2]C=C + [CH2]c1ccccc1,263
C-C,[CH2]CC=C + [c]1ccccc1,430
C-H,[CH]=CCCc1ccccc1 + [H],465
C-H,C=[C]CCc1ccccc1 + [H],450
C-H,C=C[CH]Cc1ccccc1 + [H],358
C-H,C=CC[CH]c1ccccc1 + [H],369
C-H,C=CCCc1[c]cccc1 + [H],470
C-H,C=CCCc1c[c]ccc1 + [H],471
C-H,C=CCCc1cc[c]cc1 + [H],472